**Star of single atoms of C, H, N and O, C6H5N5O5, calculated**

Start (Å):
C 0.09 3.80 0.02
N -0.36 2.64 -0.00
O -0.69 1.67 -0.13
H -1.06 0.74 0.00
C -1.23 -0.37 0.04
N -1.62 -1.43 -0.04
O -2.01 -2.41 0.04
H -1.00 -2.07 0.04
C -0.14 -1.60 -0.04
N 0.84 -0.94 0.06
O 1.57 -0.27 -0.06
H 2.42 0.29 -0.08
C 3.30 1.04 0.04
N 1.55 1.19 0.05
O 0.38 1.11 -0.04
H -1.63 1.27 -0.02
C -2.64 1.15 -0.06
N -2.40 0.33 -0.04
O 0.97 -2.12 -0.03
H 1.87 -2.72 -0.00
C 1.69 -1.41 -0.06

Relaxed: C4H3N3O3 and 2 CHNO
Energy released: 2884 kcal/mol, ±2%